# Geometry and vibrations of O=CC[C@H](C[N+](=O)[O-])c1ccc(F)cc1, C10H10FNO3 (computed, gas phase, Å, at the energy minimum)

25
O=CC[C@H](C[N+](=O)[O-])c1ccc(F)cc1 C10H10FNO3
H -3.27 0.60 -1.57
H -0.04 -2.60 0.36
C -2.80 -1.44 -1.16
C -1.37 0.37 -0.55
H 2.83 0.57 -0.03
H 0.43 2.05 1.00
O 1.21 0.72 -2.61
H 1.25 -0.88 1.21
C -1.92 -2.36 -0.64
H 1.77 2.29 3.07
N 1.48 1.14 -1.50
C 1.92 0.16 -0.47
C 1.86 1.41 2.40
H 2.12 -0.76 -1.00
H -2.15 -3.41 -0.68
C 0.66 1.13 1.54
H -0.18 0.95 2.21
C 0.84 -0.06 0.61
C -0.46 -0.53 -0.01
F -3.94 -1.88 -1.72
H -1.18 1.43 -0.54
C -2.55 -0.08 -1.14
O 1.38 2.31 -1.15
C -0.74 -1.89 -0.06
O 2.86 0.74 2.41

Harmonic vibrations (cm^-1): 27, 46, 55, 62, 94, 146, 160, 200, 211, 251, 264, 393, 422, 423, 430, 492, 534, 555, 617, 646, 668, 706, 732, 791, 824, 833, 853, 864, 885, 932, 957, 965, 980, 1014, 1035, 1084, 1112, 1138, 1182, 1212, 1225, 1246, 1271, 1293, 1326, 1333, 1340, 1377, 1407, 1416, 1420, 1448, 1456, 1487, 1555, 1605, 1643, 1661, 1775, 2947, 3039, 3058, 3092, 3112, 3177, 3184, 3187, 3217, 3218
Zero-point energy: 498 kJ/mol
Entropy at 298.15 K (vibrations below 60 cm^-1 counted as 60): 492.8 J/(mol K)
Rotational constants (GHz): 1.039, 0.363, 0.313